Enthalpies of isomers, calculated (gas phase, 298.15 K)

C9H8ClN3O2S2 (±0.7 kcal/mol):

isomer: relative enthalpy (kcal/mol)
O=C(Nc1cc(CO)cs1)Nc1nscc1Cl: 0.0
CSc1cc(C(=O)NCc2nnc(Cl)s2)co1: 32.1

C6H13BO3 (±0.5 kcal/mol):

OB(O)[C@H]1CC[C@H](O)CC1: 0.0
CC(C)(C)[C@@H]1O[C@H]1B(O)O: 22.5

C7H11N3O2S (±0.6 kcal/mol):

CC(=O)n1c([C@@H](C)O)nc(N)c1S: 0.0
CS(=O)(=O)[C@@H]1CNc2c[nH]nc2C1: 26.8
OCc1csc(CNC/C=N/O)n1: 56.9

C10H9NO4 (±0.2 kcal/mol):

O=C(O)C/C=C/c1cccc([N+](=O)[O-])c1: 0.0
O=C(O)C/C=C\c1cccc([N+](=O)[O-])c1: 1.4

C8H6N4O3 (±0.7 kcal/mol):

NC(=O)c1nc2ccc([N+](=O)[O-])cc2[nH]1: 0.0
NC(=O)c1ccc2nc([N+](=O)[O-])[nH]c2c1: 11.4
N#CNC(=O)Nc1ccc([N+](=O)[O-])cc1: 24.8
N#Cc1ccc(NC(=O)N[N+](=O)[O-])cc1: 32.0
Nc1ccc2onnc2c1/C(C=O)=N\O: 45.3
[N-]=[N+]=NC(=O)Cc1ccc([N+](=O)[O-])cc1: 60.7

C11H13F3N2O2 (±0.8 kcal/mol):

CN(COC(F)(F)F)C(=O)Cc1ccc(N)cc1: 0.0
COc1ccc([C@@H](N)C(=O)NCC(F)(F)F)cc1: 5.5
CC(C)(C)c1cc(/C=N/O)nc(OC(F)(F)F)c1: 36.8

C15H18O2 (±0.3 kcal/mol):

COc1ccc(/C=C/[C@@H]2C[C@H]2CC(C)=O)cc1: 0.0
COc1ccc(/C=C/[C@@H]2C[C@@H]2CC(C)=O)cc1: 0.2
COc1ccc(/C=C\[C@@H]2C[C@@H]2CC(C)=O)cc1: 0.4
COc1ccc(/C=C\[C@@H]2C[C@H]2CC(C)=O)cc1: 0.5

C4H10ClN3 (±0.4 kcal/mol):

NN[C@@H]1C[C@@H](Cl)[C@@H]1N: 0.0
NN1CCN(Cl)CC1: 12.3